Bond dissociation enthalpies (computed, gas phase, 298.15 K, ±0.5 kcal/mol):

**COc1ccc(C2=CC(=O)OC2=O)cc1**

bond  radicals formed                       bond dissociation enthalpy (kcal/mol)
C-O   [CH3] + [O]c1ccc(C2=CC(=O)OC2=O)cc1   65.7
C-O   C[O] + O=C1C=C(c2cc[c]cc2)C(=O)O1     103.5
C-C   COc1cc[c]cc1 + O=C1[C]=CC(=O)O1       129.1
C-H   [CH2]Oc1ccc(C2=CC(=O)OC2=O)cc1 + [H]  98.5
C-H   COc1[c]cc(C2=CC(=O)OC2=O)cc1 + [H]    113.0
C-H   COc1c[c]c(C2=CC(=O)OC2=O)cc1 + [H]    112.4
C-H   COc1ccc(C2=[C]C(=O)OC2=O)cc1 + [H]    118.4

**CC(=O)N=C[N+](=O)[O-]**

bond  radicals formed                  bond dissociation enthalpy (kcal/mol)
C-C   [CH3] + O=[C]N=C[N+](=O)[O-]     63.8
C-N   C[C]=O + [N]=C[N+](=O)[O-]       81.4
C-H   [CH2]C(=O)N=C[N+](=O)[O-] + [H]  98.5
C-H   CC(=O)N=[C][N+](=O)[O-] + [H]    104.2
C-N   [CH]=NC(C)=O + O=[N+][O-]        56.3